# Conformers (calculated, gas phase, atoms numbered as in the SMILES, hydrogens last, ±0.4 kJ/mol)

## NN[C@]1([C@@H](O)C(=O)[C@H]2CCCCNCC2)CCN1

conformer: shape | energy above the lowest (kJ/mol)
- 1: H19-N1-N2-C3 29°; N1-N2-C3-C4 -177°; N2-C3-C4-O5 -57°; C3-C4-O5-H23 31°; C3-C4-C6-O7 53°; hydrogen bond N18-H···O7 2.17 Å | 0.0
- 2: H19-N1-N2-C3 151°; N1-N2-C3-C4 171°; N2-C3-C4-O5 -74°; C3-C4-O5-H23 126°; C3-C4-C6-O7 -118°; hydrogen bond O5-H···O7 1.94 Å | 0.2
- 3: H19-N1-N2-C3 -171°; N1-N2-C3-C4 -180°; N2-C3-C4-O5 153°; C3-C4-O5-H23 122°; C3-C4-C6-O7 -121°; hydrogen bond O5-H···O7 1.90 Å | 6.3
- 4: H19-N1-N2-C3 -165°; N1-N2-C3-C4 175°; N2-C3-C4-O5 -50°; C3-C4-O5-H23 32°; C3-C4-C6-O7 -30°; hydrogen bond N2-H···O7 2.13 Å | 10.0
- 5: H19-N1-N2-C3 -68°; N1-N2-C3-C4 -70°; N2-C3-C4-O5 66°; C3-C4-O5-H23 -37°; C3-C4-C6-O7 81° | 14.5

## NN[C@]1([C@@H](O)C(=O)[C@@H]2CCCCNCC2)CCN1

- 1: H19-N1-N2-C3 -170°; N1-N2-C3-C4 -179°; N2-C3-C4-O5 163°; C3-C4-O5-H23 118°; C3-C4-C6-O7 -113°; hydrogen bond O5-H···O7 1.92 Å | 0.0
- 2: H19-N1-N2-C3 87°; N1-N2-C3-C4 76°; N2-C3-C4-O5 58°; C3-C4-O5-H23 -40°; C3-C4-C6-O7 -72° | 1.8
- 3: H19-N1-N2-C3 -90°; N1-N2-C3-C4 65°; N2-C3-C4-O5 -85°; C3-C4-O5-H23 123°; C3-C4-C6-O7 -119°; hydrogen bond O5-H···O7 1.94 Å | 1.8
- 4: H19-N1-N2-C3 27°; N1-N2-C3-C4 71°; N2-C3-C4-O5 -90°; C3-C4-O5-H23 119°; C3-C4-C6-O7 -116°; hydrogen bond O5-H···O7 1.94 Å | 5.1
- 5: H19-N1-N2-C3 -170°; N1-N2-C3-C4 174°; N2-C3-C4-O5 -60°; C3-C4-O5-H23 33°; C3-C4-C6-O7 46°; hydrogen bond N18-H···O7 2.23 Å | 6.4

## NC[C@H](CCO)C(F)F

- 1: H10-N1-C2-C3 66°; N1-C2-C3-C4 66°; C2-C3-C4-C5 -63°; C3-C4-C5-O6 76°; C4-C5-O6-H19 -65°; hydrogen bond O6-H···N1 1.85 Å | 0.0
- 2: H10-N1-C2-C3 -84°; N1-C2-C3-C4 56°; C2-C3-C4-C5 57°; C3-C4-C5-O6 -78°; C4-C5-O6-H19 -178°; hydrogen bond N1-H···O6 2.29 Å | 1.4
- 3: H10-N1-C2-C3 64°; N1-C2-C3-C4 66°; C2-C3-C4-C5 -63°; C3-C4-C5-O6 76°; C4-C5-O6-H19 -66°; hydrogen bond O6-H···N1 1.87 Å | 3.4
- 4: H10-N1-C2-C3 72°; N1-C2-C3-C4 -170°; C2-C3-C4-C5 79°; C3-C4-C5-O6 59°; C4-C5-O6-H19 62° | 4.4
- 5: H10-N1-C2-C3 -75°; N1-C2-C3-C4 -68°; C2-C3-C4-C5 153°; C3-C4-C5-O6 62°; C4-C5-O6-H19 179° | 5.9

## OCCc1nccc(OC(F)(F)F)n1

- 1: H15-O1-C2-C3 -63°; O1-C2-C3-C4 67°; C2-C3-C4-N5 -17°; C7-C8-O9-C10 178°; C8-O9-C10-F11 -60°; hydrogen bond O1-H···N5 2.11 Å | 0.0
- 2: H15-O1-C2-C3 68°; O1-C2-C3-C4 -69°; C2-C3-C4-N5 -168°; C7-C8-O9-C10 177°; C8-O9-C10-F11 -179°; hydrogen bond O1-H···N14 2.20 Å | 1.3
- 3: H15-O1-C2-C3 62°; O1-C2-C3-C4 -69°; C2-C3-C4-N5 20°; C7-C8-O9-C10 -2°; C8-O9-C10-F11 -60°; hydrogen bond O1-H···N5 2.11 Å | 6.8
- 4: H15-O1-C2-C3 65°; O1-C2-C3-C4 -69°; C2-C3-C4-N5 -162°; C7-C8-O9-C10 2°; C8-O9-C10-F11 179°; hydrogen bond O1-H···N14 2.14 Å | 7.7
- 5: H15-O1-C2-C3 68°; O1-C2-C3-C4 -180°; C2-C3-C4-N5 -93°; C7-C8-O9-C10 180°; C8-O9-C10-F11 -62° | 11.9

## CS(=O)(=O)C[C@H](C#N)c1ccc(C#N)cc1

- 1: C1-S2-C5-C6 79°; S2-C5-C6-C7 -74°; C5-C6-C9-C10 93° | 0.0
- 2: C1-S2-C5-C6 -87°; S2-C5-C6-C7 -171°; C5-C6-C9-C10 -106° | 0.1
- 3: C1-S2-C5-C6 160°; S2-C5-C6-C7 -169°; C5-C6-C9-C10 -98° | 3.8

## N[C@H](N1CN[C@H](S)C1(C(=O)O)C(=O)O)S(N)(=O)=O

- 1: H19-N1-C2-N3 75°; N1-C2-N3-C4 165°; N5-C6-S7-H26 68°; C6-C8-C9-O10 -78°; C8-C9-O11-H27 7°; hydrogen bond O11-H···O13 1.72 Å; hydrogen bond O14-H···N3 1.96 Å | 0.0
- 2: H19-N1-C2-N3 -71°; N1-C2-N3-C4 -37°; N5-C6-S7-H26 170°; C6-C8-C9-O10 142°; C8-C9-O11-H27 -177°; hydrogen bond N1-H···O10 2.17 Å; hydrogen bond O14-H···N3 2.26 Å; hydrogen bond O14-H···O18 1.92 Å | 25.6
- 3: H19-N1-C2-N3 -64°; N1-C2-N3-C4 176°; N5-C6-S7-H26 142°; C6-C8-C9-O10 -2°; C8-C9-O11-H27 -13°; hydrogen bond N1-H···O13 2.23 Å; hydrogen bond O11-H···N1 1.67 Å | 30.1
- 4: H19-N1-C2-N3 81°; N1-C2-N3-C4 161°; N5-C6-S7-H26 -50°; C6-C8-C9-O10 -86°; C8-C9-O11-H27 8°; hydrogen bond O11-H···O13 1.74 Å | 32.2
- 5: H19-N1-C2-N3 -175°; N1-C2-N3-C4 -42°; N5-C6-S7-H26 173°; C6-C8-C9-O10 -79°; C8-C9-O11-H27 -173°; hydrogen bond N16-H···O10 2.25 Å | 33.5